## Computed electron affinities of radicals (isolated molecules, 298.15 K, from a machine-learned potential, ±0.5 kcal/mol)

radical: anion | electron affinity (kcal/mol)
ClC1=N[N]C(c2ccccc2)=C1: Clc1cc(-c2ccccc2)[n-]n1 | 74.3
CC(C)n1nc([CH]C(=O)c2nc[nH]n2)nc1O: CC(C)n1nc([CH-]C(=O)c2nc[nH]n2)nc1O | 48.6
CC(C)n1nc(CC(=O)C2=N[N]C=N2)nc1O: CC(C)n1nc(CC(=O)c2nc[n-]n2)nc1O | 90.9
CC(C)n1nc(CC(=O)c2nc[nH]n2)nc1[O]: CC(C)n1nc(CC(=O)c2nc[nH]n2)nc1[O-] | 63.5
COC1=C(O)N=N[N]1: COc1[n-]nnc1O | 59.8
COc1[nH]nnc1[O]: COc1[nH]nnc1[O-] | 44.9
[C]#CCC(Br)CCS(C)(=O)=O: [C-]#CCC(Br)CCS(C)(=O)=O | 88.2
C#CCC(Br)C[CH]S(C)(=O)=O: C#CCC(Br)C[CH-]S(C)(=O)=O | 57.6
C#CCC(Br)CCS([CH2])(=O)=O: C#CCC(Br)CCS([CH2-])(=O)=O | 58.6
CC(c1ccccc1)C12CCCCC1OC[N]C2: CC(c1ccccc1)C12CCCCC1OC[N-]C2 | 34.1